Distorted molecules: computed positions (Å) and forces (kcal/mol/Å, ±0.2); atoms in the order of the SMILES, hydrogens last

Cc1ccc(-c2nccc(S(C)(=O)=O)n2)cc1

Energy above the relaxed shape: 106.0 kcal/mol

atom x y z Fx Fy Fz
C1 -3.447 3.427 -1.360 22.2 37.8 -83.8
C2 -2.448 2.515 -0.827 35.1 -50.4 70.7
C3 -2.032 2.587 0.564 -27.6 76.4 -45.8
C4 -1.114 1.746 1.134 -61.1 56.7 -9.7
C5 -0.680 0.689 0.497 90.7 -120.2 -102.4
C6 0.457 -0.255 1.111 -190.7 161.8 -74.5
N7 0.555 -0.054 2.308 78.5 29.1 243.9
C8 1.502 -0.773 2.962 -36.9 -66.8 -163.1
C9 2.006 -1.879 2.148 82.1 -4.0 95.8
C10 1.743 -1.977 0.863 -50.6 -25.0 -50.5
S11 2.258 -3.455 -0.207 71.0 73.3 21.3
C12 2.656 -2.539 -1.650 66.8 20.7 -28.2
O13 1.227 -4.320 -0.594 -36.3 -25.9 5.6
O14 3.493 -3.924 0.409 -35.1 5.2 -11.6
N15 0.863 -1.108 0.379 90.5 -156.1 -161.7
C16 -0.945 0.449 -0.900 -122.4 198.2 98.7
C17 -1.910 1.434 -1.507 29.6 -37.8 1.8
H18 -2.928 4.346 -1.792 -8.9 -18.6 16.1
H19 -3.963 3.074 -2.306 5.1 -1.4 34.1
H20 -4.085 3.796 -0.620 -29.8 6.9 21.4
H21 -2.297 3.589 1.045 4.3 -39.8 -3.2
H22 -0.860 1.980 2.082 26.0 6.7 67.4
H23 1.791 -0.796 3.913 11.5 21.0 90.6
H24 2.818 -2.579 2.455 -19.7 14.1 13.9
H25 1.859 -2.085 -2.183 -26.5 1.6 1.1
H26 3.156 -3.231 -2.331 -9.1 -11.7 2.0
H27 3.479 -1.745 -1.614 -27.4 -21.6 23.6
H28 -0.661 -0.240 -1.490 56.5 -118.3 -80.6
H29 -2.259 1.366 -2.548 12.1 -11.8 7.2

OC/C=C/C(F)F

Energy above the relaxed shape: 22.8 kcal/mol

atom x y z Fx Fy Fz
O1 2.019 -1.112 0.557 0.3 -0.1 -0.6
C2 0.728 -1.261 1.104 -0.1 0.0 0.1
C3 -0.299 -0.354 0.502 1.1 0.2 -0.8
C4 -0.042 0.574 -0.416 -8.2 -3.5 5.5
C5 -1.117 1.425 -0.982 -76.2 -8.3 26.2
F6 -0.831 2.741 -0.791 -6.2 -9.8 -0.6
F7 -1.201 1.245 -2.330 -3.4 1.6 10.8
H8 1.994 -1.408 -0.356 0.1 -0.1 0.2
H9 0.824 -1.042 2.168 -0.1 0.1 0.0
H10 0.380 -2.296 1.025 0.1 0.2 0.0
H11 -1.317 -0.492 0.853 0.0 0.5 -0.3
H12 0.960 0.756 -0.780 -0.1 1.0 -0.9
H13 -2.395 1.166 -0.426 92.6 18.0 -39.5